A distorted molecule, calculated positions (Å) and forces (eV/Å, ±0.009). Atoms in the order of the SMILES, hydrogens last

C=C[C@@H](O/C=C\COC)[C@@H]1CO1:

Energy above the relaxed shape: 0.358 eV

atom x y z Fx Fy Fz
C1 2.719 0.556 1.887 0.021 0.010 0.007
C2 2.506 -0.536 1.159 0.005 -0.027 -0.018
C3 1.165 -0.982 0.669 0.017 0.070 0.011
O4 0.181 -0.037 1.057 0.653 -0.297 0.093
C5 -1.101 -0.496 0.985 2.506 -0.992 0.327
C6 -2.039 0.359 0.781 -6.248 -1.312 -0.218
C7 -2.028 1.783 0.514 0.960 1.255 -0.168
O8 -2.467 2.121 -0.793 -0.075 -0.108 0.061
C9 -1.565 1.683 -1.782 0.047 0.006 -0.026
C10 1.171 -1.121 -0.835 0.010 -0.009 0.026
C11 0.452 -2.206 -1.497 0.019 -0.010 0.001
O12 1.874 -2.259 -1.326 -0.024 -0.001 -0.006
H13 1.902 1.195 2.186 -0.002 0.002 0.001
H14 3.718 0.825 2.196 -0.012 -0.005 -0.002
H15 3.327 -1.175 0.855 0.003 0.007 0.008
H16 0.928 -1.965 1.098 0.004 -0.006 -0.002
H17 -1.221 -1.562 1.151 -0.172 0.123 -0.026
H18 -3.126 -0.127 0.787 2.310 1.041 -0.016
H19 -2.673 2.341 1.190 -0.016 -0.138 0.020
H20 -0.996 2.116 0.662 0.020 0.397 -0.062
H21 -1.965 1.997 -2.742 -0.007 -0.003 0.002
H22 -0.577 2.135 -1.637 -0.013 -0.006 0.005
H23 -1.454 0.595 -1.776 -0.005 0.000 -0.003
H24 1.354 -0.199 -1.376 0.000 -0.003 -0.003
H25 0.121 -2.083 -2.519 -0.003 0.008 -0.010
H26 -0.103 -2.916 -0.896 0.002 -0.002 -0.003

Bond to hydrogen, length, relaxed length, force on H away from its neighbour:
C1–H13 1.079 1.079 0.003
C1–H14 1.080 1.080 -0.013
C2–H15 1.084 1.084 -0.004
C3–H16 1.098 1.098 0.004
C5–H17 1.086 1.086 -0.106
C6–H18 1.191 1.082 -2.534
C7–H19 1.088 1.088 -0.049
C7–H20 1.094 1.094 0.131
C9–H21 1.086 1.086 0.000
C9–H22 1.096 1.096 -0.014
C9–H23 1.094 1.094 -0.001
C10–H24 1.085 1.085 -0.001
C11–H25 1.081 1.081 0.011
C11–H26 1.083 1.083 -0.001